Electron affinities of radicals, computed (gas phase, 298.15 K, machine-learned potential, ±0.5 kcal/mol)

{"radical": "CC(=O)OCC([NH])CCC(C)(C)C", "anion": "CC(=O)OCC([NH-])CCC(C)(C)C", "electron_affinity_kcal_per_mol": 27.9}
{"radical": "CC(C)c1cc([CH]C(=O)O)n[nH]1", "anion": "CC(C)c1cc([CH-]C(=O)O)n[nH]1", "electron_affinity_kcal_per_mol": 42.4}
{"radical": "[CH2]C(=O)OCC(N)CCC(C)(C)C", "anion": "[CH2-]C(=O)OCC(N)CCC(C)(C)C", "electron_affinity_kcal_per_mol": 47.3}
{"radical": "Cc1ccncc1C[O]", "anion": "Cc1ccncc1C[O-]", "electron_affinity_kcal_per_mol": 53.6}
{"radical": "CC(=O)C(=O)[CH]Cl", "anion": "CC(=O)C(=O)[CH-]Cl", "electron_affinity_kcal_per_mol": 58.2}
{"radical": "[CH2]C(=O)C(=O)CCl", "anion": "[CH2-]C(=O)C(=O)CCl", "electron_affinity_kcal_per_mol": 61.6}
{"radical": "CC(C)c1cc(CC([O])=O)n[nH]1", "anion": "CC(C)c1cc(CC(=O)[O-])n[nH]1", "electron_affinity_kcal_per_mol": 78.6}
{"radical": "CC(C)C1=CC(CC(=O)O)=N[N]1", "anion": "CC(C)c1cc(CC(=O)O)n[n-]1", "electron_affinity_kcal_per_mol": 83.5}